**Effects of one substituent (calculated, gas phase, 298.15 K, from a machine-learned potential, ±0.6 kcal/mol)**

**Bond dissociation enthalpy**

substituent,molecule,product,bond dissociation enthalpy (kcal/mol)
carbamoyl,NC(=O)c1cccc(CCC(F)(F)F)c1,NC(=O)c1[c]c(CCC(F)(F)F)ccc1 + [H],111.1
dimethylamino,CN(C)c1cccc(CCC(F)(F)F)c1,CN(C)c1[c]c(CCC(F)(F)F)ccc1 + [H],111.3
acetyl,CC(=O)c1cccc(CCC(F)(F)F)c1,CC(=O)c1[c]c(CCC(F)(F)F)ccc1 + [H],112.0
isopropyl,CC(C)c1cccc(CCC(F)(F)F)c1,CC(C)c1[c]c(CCC(F)(F)F)ccc1 + [H],112.0
cyclopropyl,FC(F)(F)CCc1cccc(C2CC2)c1,FC(F)(F)CCc1[c]c(C2CC2)ccc1 + [H],112.1
methylthio,CSc1cccc(CCC(F)(F)F)c1,CSc1[c]c(CCC(F)(F)F)ccc1 + [H],112.2
vinyl,C=Cc1cccc(CCC(F)(F)F)c1,C=Cc1[c]c(CCC(F)(F)F)ccc1 + [H],112.2
methyl,Cc1cccc(CCC(F)(F)F)c1,Cc1[c]c(CCC(F)(F)F)ccc1 + [H],112.5
phenyl,FC(F)(F)CCc1cccc(-c2ccccc2)c1,FC(F)(F)CCc1[c]c(-c2ccccc2)ccc1 + [H],112.5
aminomethyl,NCc1cccc(CCC(F)(F)F)c1,NCc1[c]c(CCC(F)(F)F)ccc1 + [H],112.6
mercapto,FC(F)(F)CCc1cccc(S)c1,FC(F)(F)CCc1[c]c(S)ccc1 + [H],112.9
acetoxy,CC(=O)Oc1cccc(CCC(F)(F)F)c1,CC(=O)Oc1[c]c(CCC(F)(F)F)ccc1 + [H],113.3
amino,Nc1cccc(CCC(F)(F)F)c1,Nc1[c]c(CCC(F)(F)F)ccc1 + [H],113.3
acetamido,CC(=O)Nc1cccc(CCC(F)(F)F)c1,CC(=O)Nc1[c]c(CCC(F)(F)F)ccc1 + [H],113.4
hydroxy,Oc1cccc(CCC(F)(F)F)c1,Oc1[c]c(CCC(F)(F)F)ccc1 + [H],113.5
formyl,O=Cc1cccc(CCC(F)(F)F)c1,O=Cc1[c]c(CCC(F)(F)F)ccc1 + [H],113.6
methoxycarbonyl,COC(=O)c1cccc(CCC(F)(F)F)c1,COC(=O)c1[c]c(CCC(F)(F)F)ccc1 + [H],113.7
carboxy,O=C(O)c1cccc(CCC(F)(F)F)c1,O=C(O)c1[c]c(CCC(F)(F)F)ccc1 + [H],113.9
trifluoromethyl,FC(F)(F)CCc1cccc(C(F)(F)F)c1,FC(F)(F)CCc1[c]c(C(F)(F)F)ccc1 + [H],114.1
methylsulfonyl,CS(=O)(=O)c1cccc(CCC(F)(F)F)c1,CS(=O)(=O)c1[c]c(CCC(F)(F)F)ccc1 + [H],114.3

substituent,molecule,product,bond dissociation enthalpy (kcal/mol)
dimethylphosphoryl,CCCCC(C)P(C)(C)=O,CCC[CH]C(C)P(C)(C)=O + [H],97.0
methylsulfonyl,CCCCC(C)S(C)(=O)=O,CCC[CH]C(C)S(C)(=O)=O + [H],97.2
tert-butyl,CCCCC(C)C(C)(C)C,CCC[CH]C(C)C(C)(C)C + [H],97.6
mercapto,CCCCC(C)S,CCC[CH]C(C)S + [H],97.7
isopropyl,CCCCC(C)C(C)C,CCC[CH]C(C)C(C)C + [H],98.1
benzyl,CCCCC(C)Cc1ccccc1,CCC[CH]C(C)Cc1ccccc1 + [H],98.1
ethyl,CCCCC(C)CC,CCC[CH]C(C)CC + [H],98.4
dimethylamino,CCCCC(C)N(C)C,CCC[CH]C(C)N(C)C + [H],98.4
formyl,CCCCC(C)C=O,CCC[CH]C(C)C=O + [H],98.4
cyclopropyl,CCCCC(C)C1CC1,CCC[CH]C(C)C1CC1 + [H],99.0
phenyl,CCCCC(C)c1ccccc1,CCC[CH]C(C)c1ccccc1 + [H],99.2
acetamido,CCCCC(C)NC(C)=O,CCC[CH]C(C)NC(C)=O + [H],99.4
amino,CCCCC(C)N,CCC[CH]C(C)N + [H],99.5
hydroxy,CCCCC(C)O,CCC[CH]C(C)O + [H],99.5
carbamoyl,CCCCC(C)C(N)=O,CCC[CH]C(C)C(N)=O + [H],99.5
nitro,CCCCC(C)[N+](=O)[O-],CCC[CH]C(C)[N+](=O)[O-] + [H],99.6
nitrosooxy,CCCCC(C)ON=O,CCC[CH]C(C)ON=O + [H],99.8
fluoro,CCCCC(C)F,CCC[CH]C(C)F + [H],99.9
nitrooxy,CCCCC(C)O[N+](=O)[O-],CCC[CH]C(C)O[N+](=O)[O-] + [H],99.9
acetoxy,CCCCC(C)OC(C)=O,CCC[CH]C(C)OC(C)=O + [H],100.4

**Proton affinity**

substituent,molecule,product,proton affinity (kcal/mol)
trifluoromethoxy,COC(=O)COC(F)(F)F,COC(=[OH+])COC(F)(F)F,192.1
H,methyl acetate (COC(C)=O),COC(C)=[OH+],195.9
methyl,CCC(=O)OC,CCC(=[OH+])OC,197.2
4-(trifluoromethyl)phenyl,COC(=O)Cc1ccc(C(F)(F)F)cc1,COC(=[OH+])Cc1ccc(C(F)(F)F)cc1,199.3
vinyl,C=CCC(=O)OC,C=CCC(=[OH+])OC,201.3
tert-butyl,COC(=O)CC(C)(C)C,COC(=[OH+])CC(C)(C)C,202.0
phenoxy,COC(=O)COc1ccccc1,COC(=[OH+])COc1ccccc1,202.1
4-chlorophenyl,COC(=O)Cc1ccc(Cl)cc1,COC(=[OH+])Cc1ccc(Cl)cc1,202.1
4-fluorophenyl,COC(=O)Cc1ccc(F)cc1,COC(=[OH+])Cc1ccc(F)cc1,202.3
methylsulfonyloxy,COC(=O)COS(C)(=O)=O,COC(=[OH+])COS(C)(=O)=O,202.5
isopropenyl,C=C(C)CC(=O)OC,C=C(C)CC(=[OH+])OC,203.3
propargyl,C#CCCC(=O)OC,C#CCCC(=[OH+])OC,203.7
propynyl,CC#CCC(=O)OC,CC#CCC(=[OH+])OC,203.8
dimethylphosphino,COC(=O)CP(C)C,COC(=[OH+])CP(C)C,204.5
allyl,C=CCCC(=O)OC,C=CCCC(=[OH+])OC,205.5
oxiranyl,COC(=O)CC1CO1,COC(=[OH+])CC1CO1,207.6
4-methoxyphenyl,COC(=O)Cc1ccc(OC)cc1,COC(=[OH+])Cc1ccc(OC)cc1,207.6
acetyl,COC(=O)CC(C)=O,COC(=[OH+])CC(C)=O,209.4
methoxycarbonyl,COC(=O)CC(=O)OC,COC(=O)CC(=[OH+])OC,210.0
2-oxopropyl,COC(=O)CCC(C)=O,COC(=[OH+])CCC(C)=O,213.9